# Bonds broken and formed (computed, gas phase, 298.15 K, bond dissociation enthalpies in kcal/mol, ±0.4 kcal/mol)

C=CC(C)F + hydrogen bromide, Br -> C=CC(F)Br + methane, C
Broken: C-C in C=CC(C)F 76.9, Br-H in hydrogen bromide, Br 87.2
Formed: C-Br in C=CC(F)Br 54.7, C-H in methane, C 104.7
ΔH = 164.1 - 159.4 = 4.7 kcal/mol